## Enthalpies of isomers (calculated, gas phase, 298.15 K)

### C5H10N2O3 (±0.5 kcal/mol)

{"isomer": "CC(=O)CCN(C)[N+](=O)[O-]", "enthalpy_above_the_lowest_of_these_kcal_per_mol": 100.3}
{"isomer": "NC(=O)/C(CCCO)=N/O", "enthalpy_above_the_lowest_of_these_kcal_per_mol": 46.1}
{"isomer": "CNC(=O)[C@@H](N)C(=O)OC", "enthalpy_above_the_lowest_of_these_kcal_per_mol": 14.0}
{"isomer": "COCC(=O)NCC(N)=O", "enthalpy_above_the_lowest_of_these_kcal_per_mol": 14.3}
{"isomer": "CC(=O)NCNOC(C)=O", "enthalpy_above_the_lowest_of_these_kcal_per_mol": 39.8}
{"isomer": "CNC(=O)OCNC(C)=O", "enthalpy_above_the_lowest_of_these_kcal_per_mol": 0.0}
{"isomer": "C/N=C(/CCCO)[N+](=O)[O-]", "enthalpy_above_the_lowest_of_these_kcal_per_mol": 104.4}
{"isomer": "C[C@@H]1CN([N+](=O)[O-])CCO1", "enthalpy_above_the_lowest_of_these_kcal_per_mol": 105.1}
{"isomer": "COCNC(=O)NCC=O", "enthalpy_above_the_lowest_of_these_kcal_per_mol": 29.3}
{"isomer": "N[C@@H](CO)C(=O)NCC=O", "enthalpy_above_the_lowest_of_these_kcal_per_mol": 24.5}
{"isomer": "O=[N+]([O-])N[C@@H]1CCC[C@H]1O", "enthalpy_above_the_lowest_of_these_kcal_per_mol": 97.2}
{"isomer": "CN(C)CC(=O)CON=O", "enthalpy_above_the_lowest_of_these_kcal_per_mol": 103.9}

### C15H23F3O2 (±0.9 kcal/mol)

{"isomer": "CC(=O)[C@@H]1CCC[C@@H]2CC[C@@H](OC(F)(F)F)C[C@H]2CC1", "enthalpy_above_the_lowest_of_these_kcal_per_mol": 4.5}
{"isomer": "COC(=O)[C@@H]1CC[C@@H]2CCCCC[C@@H]2C[C@H]1C(F)(F)F", "enthalpy_above_the_lowest_of_these_kcal_per_mol": 0.0}

### C3H4F2S (±0.16 kcal/mol)

{"isomer": "FC(F)/C=C/S", "enthalpy_above_the_lowest_of_these_kcal_per_mol": 0.0}
{"isomer": "FC(F)/C=C\\S", "enthalpy_above_the_lowest_of_these_kcal_per_mol": 1.4}

### C6H12FNO (±0.4 kcal/mol)

{"isomer": "CC/N=C(\\CCF)OC", "enthalpy_above_the_lowest_of_these_kcal_per_mol": 28.4}
{"isomer": "NC(=O)CCCCCF", "enthalpy_above_the_lowest_of_these_kcal_per_mol": 0.0}
{"isomer": "CC(=O)NC[C@@H](C)CF", "enthalpy_above_the_lowest_of_these_kcal_per_mol": 1.3}
{"isomer": "CC(C)CC(=O)NCF", "enthalpy_above_the_lowest_of_these_kcal_per_mol": 0.5}
{"isomer": "CC/C(=N\\CCF)OC", "enthalpy_above_the_lowest_of_these_kcal_per_mol": 27.5}

### C5H2F3N (±0.4 kcal/mol)

{"isomer": "N#CCC#CC(F)(F)F", "enthalpy_above_the_lowest_of_these_kcal_per_mol": 0.0}
{"isomer": "N#C[C@@H]1C=C1C(F)(F)F", "enthalpy_above_the_lowest_of_these_kcal_per_mol": 13.0}

### C8H15NOS (±0.2 kcal/mol)

{"isomer": "CS[C@@H]1CCC[C@H](C(C)=O)N1", "enthalpy_above_the_lowest_of_these_kcal_per_mol": 1.4}
{"isomer": "CS[C@@H]1CCC[C@@H](C(C)=O)N1", "enthalpy_above_the_lowest_of_these_kcal_per_mol": 0.0}

### C7H13NS (±0.19 kcal/mol)

{"isomer": "C=CCN(C)/C=C\\SC", "enthalpy_above_the_lowest_of_these_kcal_per_mol": 3.0}
{"isomer": "C=CCN(C)/C=C/SC", "enthalpy_above_the_lowest_of_these_kcal_per_mol": 0.0}

### C14H11ClFN (±0.3 kcal/mol)

{"isomer": "Fc1ccc([C@@H]2N[C@H]2c2ccc(Cl)cc2)cc1", "enthalpy_above_the_lowest_of_these_kcal_per_mol": 1.4}
{"isomer": "Fc1ccc([C@@H]2N[C@@H]2c2ccc(Cl)cc2)cc1", "enthalpy_above_the_lowest_of_these_kcal_per_mol": 0.0}